Vibrations (computed, gas phase, harmonic)

C[Si](C)(C)/C(O)=C\C(=O)CCCO, C9H18O3Si:

Vibrational wavenumbers, cm⁻¹: 25, 28, 51, 62, 81, 107, 110, 155, 167, 191, 212, 216, 220, 228, 231, 240, 284, 348, 368, 431, 455, 470, 540, 574, 588, 592, 659, 686, 688, 692, 716, 755, 791, 823, 858, 868, 871, 872, 896, 947, 952, 1057, 1091, 1104, 1142, 1210, 1235, 1242, 1271, 1286, 1289, 1292, 1296, 1381, 1384, 1395, 1434, 1452, 1454, 1462, 1468, 1470, 1474, 1482, 1486, 1489, 1527, 1615, 1708, 2974, 3013, 3019, 3033, 3033, 3038, 3064, 3076, 3088, 3091, 3099, 3106, 3106, 3154, 3155, 3172, 3692, 3815
Zero-point energy: 682 kJ/mol
Entropy at 298.15 K (vibrations below 60 cm^-1 counted as 60): 556.9 J/(mol K)
Rotational constants (GHz): 1.186, 0.381, 0.326

C#C[C@H](O)C(=O)OCF, C5H5FO3:

Vibrational wavenumbers, cm⁻¹: 48, 59, 99, 143, 207, 225, 307, 365, 381, 408, 544, 611, 656, 680, 682, 782, 903, 984, 1061, 1102, 1131, 1193, 1218, 1302, 1321, 1339, 1441, 1466, 1524, 1825, 2178, 3084, 3109, 3187, 3462, 3769
Zero-point energy: 256 kJ/mol
Entropy at 298.15 K (vibrations below 60 cm^-1 counted as 60): 402.7 J/(mol K)
Rotational constants (GHz): 2.574, 1.113, 0.888

CO[C@](O)(COC(C)=O)c1ccc(F)cc1, C11H13FO4:

Vibrational wavenumbers, cm⁻¹: 32, 43, 52, 77, 85, 102, 134, 172, 186, 200, 220, 286, 315, 347, 359, 396, 407, 426, 463, 494, 528, 530, 563, 611, 642, 653, 676, 695, 750, 836, 838, 856, 864, 952, 968, 989, 1001, 1029, 1034, 1072, 1074, 1106, 1113, 1136, 1174, 1187, 1191, 1235, 1242, 1263, 1274, 1316, 1318, 1333, 1397, 1419, 1435, 1449, 1474, 1480, 1488, 1492, 1499, 1524, 1551, 1645, 1659, 1782, 3035, 3067, 3091, 3111, 3144, 3154, 3164, 3184, 3189, 3209, 3216, 3225, 3744
Zero-point energy: 602 kJ/mol
Entropy at 298.15 K (vibrations below 60 cm^-1 counted as 60): 528.4 J/(mol K)
Rotational constants (GHz): 0.781, 0.351, 0.277

O=C(O)/C=C/C=C/Cl, C5H5ClO2:

Vibrational wavenumbers, cm⁻¹: 67, 88, 103, 213, 224, 310, 317, 443, 528, 602, 660, 734, 819, 860, 885, 953, 962, 1022, 1137, 1186, 1224, 1293, 1317, 1322, 1396, 1634, 1689, 1797, 3168, 3186, 3204, 3211, 3776
Zero-point energy: 241 kJ/mol
Entropy at 298.15 K (vibrations below 60 cm^-1 counted as 60): 383.0 J/(mol K)
Rotational constants (GHz): 9.259, 0.480, 0.456

O=C(O)/C=C/C=C\Cl, C5H5ClO2:

Vibrational wavenumbers, cm⁻¹: 46, 85, 148, 174, 209, 345, 431, 452, 604, 634, 650, 717, 776, 788, 888, 948, 957, 1022, 1114, 1161, 1230, 1275, 1312, 1373, 1398, 1629, 1690, 1800, 3173, 3190, 3200, 3229, 3776
Zero-point energy: 242 kJ/mol
Entropy at 298.15 K (vibrations below 60 cm^-1 counted as 60): 380.8 J/(mol K)
Rotational constants (GHz): 4.907, 0.636, 0.563

O=C(O)/C=C\C=C/Cl, C5H5ClO2:

Vibrational wavenumbers, cm⁻¹: 48, 59, 133, 184, 286, 332, 439, 503, 607, 614, 709, 756, 771, 794, 847, 893, 973, 1021, 1092, 1165, 1219, 1272, 1332, 1359, 1462, 1615, 1680, 1789, 3180, 3214, 3216, 3234, 3774
Zero-point energy: 243 kJ/mol
Entropy at 298.15 K (vibrations below 60 cm^-1 counted as 60): 379.9 J/(mol K)
Rotational constants (GHz): 6.555, 0.635, 0.579